Acidities (computed, isolated molecules, 298.15 K, ±2 kJ/mol):

CC(C)(C)C1CCN(CO)C(=O)C1

ion formed	atom	deprotonation enthalpy (kJ/mol)
CC(C)(C)C1CCN(C[O-])C(=O)C1	O	1525.2
CC(C)(C)C1[CH-]C(=O)N(CO)CC1	C	1528.0

NC(=O)CC(=O)NCF

ion formed	atom	deprotonation enthalpy (kJ/mol)
NC(=O)CC(=O)[N-]CF	N	1425.3
NC(=O)[CH-]C(=O)NCF	C	1428.5
[NH-]C(=O)CC(=O)NCF	N	1437.5

C#Cc1cc(Cl)c(S(C)(=O)=O)o1

ion formed	atom	deprotonation enthalpy (kJ/mol)
[C-]#Cc1cc(Cl)c(S(C)(=O)=O)o1	C	1475.6
C#Cc1cc(Cl)c(S([CH2-])(=O)=O)o1	C	1482.3